Geometry (computed, isolated molecules, Å, at the energy minimum)

20
C6H8O5S
C 0.028 2.578 0.743
C 0.070 -1.130 0.406
O -1.913 -1.809 1.617
O 0.179 -1.468 -1.902
C -0.944 -0.912 1.522
C -0.439 -1.893 -0.804
H 1.073 0.327 -2.356
O -1.274 -2.762 -0.801
H -0.038 2.098 1.716
O -0.819 -0.003 2.299
H -1.884 -2.402 0.837
H 2.122 -0.873 -1.532
O -0.229 2.047 -1.820
C 1.129 -0.426 -1.575
H 0.858 -1.753 0.844
S -0.572 1.444 -0.509
H -0.617 3.452 0.698
H 1.049 2.852 0.485
C 0.697 0.110 -0.218
H 1.525 0.526 0.349

Structure: C[S@@](=O)[C@@H]1COC(=O)[C@@H]1C(=O)O

20
C6H8O5S
C -1.840 1.732 -0.727
H 2.187 1.374 0.739
O 2.393 -0.662 0.632
H -0.460 -0.315 1.265
H -2.433 2.621 -0.525
C 0.581 0.472 -0.441
H -2.290 0.858 -0.267
C -0.886 -1.633 -0.363
H 2.733 0.729 -0.829
O -1.501 -1.281 -1.333
C 1.306 -1.393 0.880
O 1.344 -2.468 1.420
S -0.237 2.044 0.002
O -0.408 1.972 1.476
O -1.016 -2.845 0.165
C 0.061 -0.695 0.374
H -1.730 1.580 -1.799
H -0.322 -2.981 0.839
C 2.049 0.585 0.001
H 0.469 0.306 -1.510

Structure: C[S@@](=O)[C@H]1COC(=O)[C@@H]1C(=O)O

20
C6H8O5S
C -0.281 0.392 1.106
O 0.282 2.744 0.970
O -1.273 -1.794 -2.071
O -1.703 2.080 0.222
H 0.199 -2.459 -0.438
H 0.502 1.247 -1.525
H 1.142 -0.428 -1.731
S -1.250 -0.427 -1.494
C 1.200 0.060 1.073
H 1.108 2.307 1.260
H -1.891 -1.024 0.674
O 1.380 -1.205 0.706
C -0.638 1.820 0.709
C -0.913 -0.732 0.300
H 0.276 0.383 -3.054
C 0.108 -1.854 0.461
H -0.582 0.299 2.155
C 0.342 0.268 -1.975
H -0.114 -2.486 1.318
O 2.106 0.812 1.334

Structure: C[S@@](=O)[C@H]1COC(=O)[C@H]1C(=O)O

29
C9H16O3S
O 0.754 2.162 -1.919
H 1.234 -0.619 -1.278
H -2.231 -1.966 -1.080
H -0.122 -1.192 -3.047
C 0.555 0.034 -0.712
H 1.208 -1.204 0.968
C -0.866 -0.303 -1.207
H 1.629 0.026 3.467
O 2.050 1.754 -0.153
H 0.603 -1.445 3.339
H 0.054 -0.043 4.291
H -1.401 -1.642 0.436
C 0.979 -0.162 0.752
H -1.805 -0.668 -3.114
H -2.040 0.852 0.244
C -1.277 -1.665 -0.646
H -0.507 0.531 -3.182
C -1.901 0.759 -0.831
C 1.071 1.432 -1.028
H 3.124 0.182 0.626
C 2.213 0.741 0.840
C 0.613 -0.359 3.413
H -0.540 -2.431 -0.897
S -0.254 0.349 2.005
O -0.148 1.820 2.139
H -1.619 1.733 -1.226
H 2.303 1.251 1.796
H -2.863 0.482 -1.263
C -0.816 -0.410 -2.734

Structure: C[S@@](=O)[C@@H]1COC(=O)[C@@H]1C(C)(C)C

29
C9H16O3S
H -2.598 -1.967 -0.159
C 1.387 0.462 -1.048
O 2.164 -0.355 -1.449
H -2.702 -0.393 -0.946
H -0.063 -1.507 1.459
C -0.579 -1.826 -1.941
H -0.344 -2.928 0.470
H 1.017 3.120 0.572
O 1.768 1.731 -0.756
H 1.128 -1.991 0.228
C -0.345 1.438 0.236
H -1.364 1.822 0.212
H -1.135 -1.291 -2.713
H -1.009 -2.823 -1.848
H 1.873 -0.143 1.542
H 1.812 0.574 3.171
C 0.066 -1.918 0.458
H -0.567 0.707 -1.708
O -0.316 2.433 2.651
H 0.244 3.099 -1.027
S -0.147 1.097 2.028
H 0.456 -1.922 -2.262
H 2.176 1.609 1.771
C -2.147 -0.976 -0.208
C -0.674 -1.096 -0.598
H -2.270 -0.505 0.767
C -0.107 0.323 -0.786
C 1.616 0.744 2.115
C 0.659 2.481 -0.231

Structure: C[S@@](=O)[C@H]1COC(=O)[C@H]1C(C)(C)C

20
C6H8F2O3S
H 0.837 0.622 -3.295
C 0.570 0.892 -2.276
F -2.177 1.364 -0.462
H -1.001 0.741 1.692
H -0.497 1.071 -2.200
H 2.348 -0.870 1.061
O -1.607 -2.081 1.841
C -0.813 0.018 0.891
C 0.603 0.259 0.371
O 2.547 -0.472 -1.237
H 1.149 1.758 -1.959
C -0.708 -1.343 1.568
C 1.406 -0.485 1.439
O 0.586 -1.597 1.841
H 1.581 0.151 2.306
F -1.842 -0.694 -1.112
C -2.012 0.087 -0.017
H -2.920 -0.230 0.489
S 1.063 -0.498 -1.253
H 0.886 1.308 0.313

Structure: C[S@@](=O)[C@@H]1COC(=O)[C@@H]1C(F)F